## Proton affinity by substituent (calculated, isolated molecules, 298.15 K, machine-learned potential, ±2 kJ/mol)

| substituent | molecule | product | proton affinity (kJ/mol) |
| --- | --- | --- | --- |
| chloro | O=C(O)N1CCN(Cl)CC1 | O=C(O)N1CC[NH+](Cl)CC1 | 865 |
| hydroxymethyl | O=C(O)N1CCN(CO)CC1 | O=C(O)N1CC[NH+](CO)CC1 | 926 |
| dimethylamino | CN(C)N1CCN(C(=O)O)CC1 | CN(C)[NH+]1CCN(C(=O)O)CC1 | 934 |
| aminomethyl | NCN1CCN(C(=O)O)CC1 | NC[NH+]1CCN(C(=O)O)CC1 | 954 |
| benzyl | O=C(O)N1CCN(Cc2ccccc2)CC1 | O=C(O)N1CC[NH+](Cc2ccccc2)CC1 | 954 |